# Bonds broken and formed (computed, gas phase, 298.15 K, bond dissociation enthalpies in kJ/mol, ±2 kJ/mol)

O=C=C(CCl)CBr + chlorine, ClCl -> hydrogen chloride, Cl + O=C=C(CCl)C(Cl)Br; broken H-C in O=C=C(CCl)CBr 389, Cl-Cl in chlorine, ClCl 242; formed H-Cl in hydrogen chloride, Cl 431, C-Cl in O=C=C(CCl)C(Cl)Br 301; ΔH 631 - 732 = -101 kJ/mol

O=C=C(Cl)CCF + hydrogen fluoride, F -> fluorine, FF + CCC(Cl)=C=O; broken F-C in O=C=C(Cl)CCF 473, F-H in hydrogen fluoride, F 570; formed F-F in fluorine, FF 160, C-H in CCC(Cl)=C=O 428; ΔH 1043 - 588 = 455 kJ/mol

O=C=C(O)CC1CCC1 + chloromethane, CCl -> methanol, CO + O=C=C(Cl)CC1CCC1; broken O-C in O=C=C(O)CC1CCC1 363, C-Cl in chloromethane, CCl 350; formed O-C in methanol, CO 384, C-Cl in O=C=C(Cl)CC1CCC1 327; ΔH 713 - 711 = 2 kJ/mol